Reaction enthalpies from bond strengths (calculated, isolated molecules, 298.15 K, bond dissociation enthalpies in kcal/mol, from a machine-learned potential, ±0.4 kcal/mol)

CN=CC=O + bromine (BrBr) -> CN=CBr + O=CBr
Broken: C-C in CN=CC=O 82.6, Br-Br in bromine (BrBr) 46.0
Formed: C-Br in CN=CBr 72.2, C-Br in O=CBr 67.7
ΔH = 128.6 - 139.9 = -11.3 kcal/mol

CN=CCF + chlorine (ClCl) -> CN=C(Cl)CF + hydrogen chloride (Cl)
Broken: C-H in CN=CCF 97.7, Cl-Cl in chlorine (ClCl) 57.8
Formed: C-Cl in CN=C(Cl)CF 86.1, H-Cl in hydrogen chloride (Cl) 103.0
ΔH = 155.5 - 189.1 = -33.6 kcal/mol

CN=CCN + water (O) -> methanol (CO) + N=CCN
Broken: C-N in CN=CCN 74.7, O-H in water (O) 118.6
Formed: C-O in methanol (CO) 91.8, N-H in N=CCN 90.4
ΔH = 193.3 - 182.2 = 11.1 kcal/mol